**Calculated vibrations (gas phase, harmonic)**

**N#CNC(=O)NCN, C3H6N4O**

Frequencies (harmonic, cm-1): 50, 100, 107, 132, 252, 342, 379, 388, 415, 496, 519, 562, 704, 762, 836, 867, 977, 1080, 1144, 1150, 1254, 1306, 1408, 1418, 1428, 1492, 1562, 1671, 1794, 2296, 3094, 3149, 3520, 3611, 3628, 3643
Zero-point energy: 284.3 kJ/mol
Entropy at 298.15 K (vibrations below 60 cm^-1 counted as 60): 383.9 J/(mol K)
Rotational constants (GHz): 4.039, 1.267, 1.034

**O/N=C(\CC(F)(F)F)B(O)O, C3H5BF3NO3**

Frequencies (harmonic, cm-1): 43, 56, 70, 118, 164, 236, 248, 311, 370, 394, 414, 469, 515, 540, 557, 567, 574, 632, 654, 720, 812, 862, 948, 978, 1024, 1045, 1110, 1179, 1201, 1290, 1314, 1364, 1389, 1449, 1462, 1479, 1669, 3093, 3157, 3829, 3837, 3859
Zero-point energy: 275.1 kJ/mol
Entropy at 298.15 K (vibrations below 60 cm^-1 counted as 60): 435.0 J/(mol K)
Rotational constants (GHz): 1.464, 0.840, 0.616

**CC(=O)c1cncc(N(C)c2c(F)cccc2C#N)c1N[C@H](C)F, C17H16F2N4O**

Frequencies (harmonic, cm-1): 16, 29, 40, 49, 68, 86, 95, 108, 123, 154, 171, 186, 191, 204, 218, 234, 248, 272, 288, 314, 322, 325, 351, 358, 417, 420, 427, 446, 490, 503, 510, 534, 541, 573, 580, 592, 601, 611, 627, 637, 679, 708, 744, 765, 790, 798, 813, 850, 883, 922, 930, 935, 975, 980, 982, 985, 1000, 1050, 1082, 1097, 1106, 1144, 1151, 1160, 1178, 1182, 1203, 1233, 1250, 1275, 1286, 1308, 1311, 1334, 1353, 1364, 1376, 1392, 1401, 1424, 1452, 1465, 1470, 1483, 1492, 1494, 1496, 1500, 1504, 1505, 1533, 1566, 1612, 1629, 1645, 1655, 1705, 2273, 3042, 3052, 3053, 3127, 3129, 3133, 3151, 3154, 3158, 3167, 3178, 3196, 3204, 3211, 3225, 3453
Zero-point energy: 810.3 kJ/mol
Entropy at 298.15 K (vibrations below 60 cm^-1 counted as 60): 643.7 J/(mol K)
Rotational constants (GHz): 0.396, 0.169, 0.156